Bond lengths and angles, computed (isolated molecules, atoms numbered as in the SMILES, hydrogens last):

**NC(=O)c1ccc(C(=O)O[C@@H](CO)OC(F)(F)F)s1**

| bond | length (Å) |
| --- | --- |
| N1-C2 | 1.361 |
| C2=O3 | 1.216 |
| C2-C4 | 1.483 |
| C4:C5 | 1.376 |
| C5:C6 | 1.410 |
| C6:C7 | 1.374 |
| C7-C8 | 1.466 |
| C8=O9 | 1.199 |
| C8-O10 | 1.364 |
| O10-C11 | 1.407 |
| C11-C12 | 1.512 |
| C12-O13 | 1.407 |
| C11-O14 | 1.426 |
| O14-C15 | 1.346 |
| C15-F16 | 1.340 |
| C15-F17 | 1.328 |
| C15-F18 | 1.319 |
| C7:S19 | 1.713 |
| S19:C4 | 1.709 |
| N1-H20 | 1.002 |
| N1-H21 | 1.004 |
| C5-H22 | 1.080 |
| C6-H23 | 1.079 |
| C11-H24 | 1.088 |
| C12-H25 | 1.087 |
| C12-H26 | 1.092 |
| O13-H27 | 0.960 |

| angle | value (degrees) |
| --- | --- |
| N1-C2-O3 | 123.1 |
| N1-C2-C4 | 115.7 |
| O3-C2-C4 | 121.1 |
| C2-C4-C5 | 130.4 |
| C2-C4-S19 | 117.3 |
| C5-C4-S19 | 112.3 |
| C4-C5-C6 | 112.3 |
| C5-C6-C7 | 111.8 |
| C6-C7-C8 | 124.5 |
| C6-C7-S19 | 112.5 |
| C8-C7-S19 | 122.9 |
| C7-C8-O9 | 125.1 |
| C7-C8-O10 | 111.0 |
| O9-C8-O10 | 123.9 |

**NC(=O)c1ccc([C@@](N)(F)[C@@H]2S[C@H](OC(F)(F)F)SC[C@@H]2N)nn1**

| bond | length (Å) |
| --- | --- |
| N1-C2 | 1.345 |
| C2=O3 | 1.217 |
| C2-C4 | 1.506 |
| C4:C5 | 1.395 |
| C5:C6 | 1.374 |
| C6:C7 | 1.400 |
| C7-C8 | 1.529 |
| C8-N9 | 1.414 |
| C8-F10 | 1.400 |
| C8-C11 | 1.533 |
| C11-S12 | 1.819 |
| S12-C13 | 1.817 |
| C13-O14 | 1.439 |
| O14-C15 | 1.346 |
| C15-F16 | 1.318 |
| C15-F17 | 1.335 |
| C15-F18 | 1.337 |
| C13-S19 | 1.803 |
| S19-C20 | 1.800 |
| C20-C21 | 1.530 |
| C21-N22 | 1.460 |
| C7:N23 | 1.329 |
| N23:N24 | 1.332 |
| N24:C4 | 1.327 |
| C21-C11 | 1.542 |
| N1-H25 | 1.004 |
| N1-H26 | 1.002 |
| C5-H27 | 1.080 |
| C6-H28 | 1.079 |
| N9-H29 | 1.009 |
| N9-H30 | 1.013 |
| C11-H31 | 1.090 |
| C13-H32 | 1.088 |
| C20-H33 | 1.089 |
| C20-H34 | 1.090 |
| C21-H35 | 1.097 |
| N22-H36 | 1.011 |
| N22-H37 | 1.014 |

| angle | value (degrees) |
| --- | --- |
| N1-C2-O3 | 125.1 |
| N1-C2-C4 | 114.5 |
| O3-C2-C4 | 120.4 |
| C2-C4-C5 | 119.3 |
| C2-C4-N24 | 117.3 |
| C5-C4-N24 | 123.4 |
| C4-C5-C6 | 117.0 |
| C5-C6-C7 | 117.3 |
| C6-C7-C8 | 121.4 |
| C6-C7-N23 | 122.9 |
| C8-C7-N23 | 115.8 |
| C7-C8-N9 | 116.0 |
| C7-C8-F10 | 104.1 |
| C7-C8-C11 | 110.0 |